Calculated bond strengths of COC(=O)CCCc1ccccc1 (gas phase, 298.15 K, from a machine-learned potential, ±2 kJ/mol):

bond,radicals formed,bond dissociation enthalpy (kJ/mol)
C-H,COC(=O)CCCc1cc[c]cc1 + [H],472
C-H,COC(=O)CCCc1c[c]ccc1 + [H],470
C-H,COC(=O)CCCc1[c]cccc1 + [H],470
C-C,[CH2]CCC(=O)OC + [c]1ccccc1,434
C-O,C[O] + O=[C]CCCc1ccccc1,420
C-H,COC(=O)C[CH]Cc1ccccc1 + [H],418
C-H,[CH2]OC(=O)CCCc1ccccc1 + [H],417
C-C,CO[C]=O + [CH2]CCc1ccccc1,396
C-H,COC(=O)[CH]CCc1ccccc1 + [H],395
C-H,COC(=O)CC[CH]c1ccccc1 + [H],373
C-O,[CH3] + [O]C(=O)CCCc1ccccc1,366
C-C,[CH2]C(=O)OC + [CH2]Cc1ccccc1,365
C-C,[CH2]CC(=O)OC + [CH2]c1ccccc1,327